**Enthalpies of isomers, computed (gas phase, 298.15 K)**

**C12H15NO2 (±0.03 eV)**

{"isomer": "C#Cc1cc(C(C)C)c(CN)c(O)c1O", "relative_enthalpy_ev": 2.186}
{"isomer": "COc1ccc(C(C)=O)c2c1NC[C@H]2C", "relative_enthalpy_ev": 1.049}
{"isomer": "O=C(Oc1cccnc1)C1CCCCC1", "relative_enthalpy_ev": 0.565}
{"isomer": "C#Cc1cc(OC)cc(C(C)(C)NO)c1", "relative_enthalpy_ev": 4.277}
{"isomer": "COC(=O)c1cccc2c1C[C@H](C)CN2", "relative_enthalpy_ev": 0.344}
{"isomer": "CC(C)CC(=O)c1ccc(C(N)=O)cc1", "relative_enthalpy_ev": 0.000}

**C5H11NOS (±0.008 eV)**

{"isomer": "CO[C@H]1S[C@@H]1N(C)C", "relative_enthalpy_ev": 0.000}
{"isomer": "CO[C@H]1S[C@H]1N(C)C", "relative_enthalpy_ev": 0.111}

**C5H6BrCl (±0.007 eV)**

{"isomer": "C=C(Br)/C=C\\CCl", "relative_enthalpy_ev": 0.119}
{"isomer": "C=C(Br)/C=C/CCl", "relative_enthalpy_ev": 0.000}

**C16H18N2O2S (±0.04 eV)**

{"isomer": "CC(=O)N[C@]1(OCc2ccnc3ccccc23)CCCS1", "relative_enthalpy_ev": 0.000}
{"isomer": "N#Cc1ncccc1/C(O)=C(/O)[C@H]1CC[C@@H]2CSC[C@@H]2C1", "relative_enthalpy_ev": 0.994}
{"isomer": "COc1ncc([C@H](O)c2cccc3c2CCCS3)c(C)n1", "relative_enthalpy_ev": 0.430}

**C6H9ClO2 (±0.008 eV)**

{"isomer": "C=CO[C@H](Cl)/C=C/CO", "relative_enthalpy_ev": 0.000}
{"isomer": "C=CO[C@H](Cl)/C=C\\CO", "relative_enthalpy_ev": 0.038}

**C13H19N2OP (±0.012 eV)**

{"isomer": "C#C[C@]12CCC[C@H](C)[C@]1(O)[C@]2(C#N)NP(C)C", "relative_enthalpy_ev": 1.477}
{"isomer": "C#C[C@]12CCC[C@@H](C)[C@]1(O)[C@]2(C#N)NP(C)C", "relative_enthalpy_ev": 1.404}
{"isomer": "C#C[C@]12CCC[C@H](C)[C@]1(O)[C@@]2(C#N)NP(C)C", "relative_enthalpy_ev": 1.411}
{"isomer": "C#C[C@]12CCC[C@H](C)[C@@]1(O)[C@]2(C#N)NP(C)C", "relative_enthalpy_ev": 0.000}

**C12H14N2O4S (±0.013 eV)**

{"isomer": "C=C[C@]1(OCC(N)=O)C[C@@H]1C(=O)Oc1cnsc1C", "relative_enthalpy_ev": 0.022}
{"isomer": "C=C[C@]1(OCC(N)=O)C[C@H]1C(=O)Oc1cnsc1C", "relative_enthalpy_ev": 0.000}

**C8H15F2N (±0.02 eV)**

{"isomer": "CC(C)/C=C/N(C)CC(F)F", "relative_enthalpy_ev": 1.115}
{"isomer": "NC[C@H](CC(F)F)C1CCC1", "relative_enthalpy_ev": 1.093}
{"isomer": "NCC1(C(F)F)CCCCC1", "relative_enthalpy_ev": 0.092}
{"isomer": "NC[C@H]1CCCC[C@@H]1C(F)F", "relative_enthalpy_ev": 0.039}
{"isomer": "NC[C@@H]1CC[C@@H](C(F)F)CC1", "relative_enthalpy_ev": 0.000}